# Calculated geometry (isolated molecules, Å, at the energy minimum)

## C=C(C)/C=C/[C@@H](O)C(=C)C, C9H14O

Rotational constants (GHz): 2.484, 0.639, 0.594

24
C=C(C)/C=C/[C@@H](O)C(=C)C C9H14O
C -0.6078 -1.3608 2.6609
H 1.8467 1.1924 -0.0784
O -0.9883 0.9515 -1.9166
H -0.8661 -2.2767 2.1276
H 3.0415 -0.3898 -2.9313
C -2.1741 0.5526 2.8510
H 1.3047 2.2446 -1.3671
H 2.9154 1.5102 -1.4555
C -1.1563 0.1576 0.6872
H -2.7025 1.3986 2.4334
C 1.3008 0.1650 -1.8746
H -0.8469 -1.4963 3.7129
H -1.7070 1.0109 0.3120
H -0.8423 1.1580 -2.8421
H -0.4310 -1.0198 -2.2051
H 1.5449 -1.4354 -3.2253
H 0.2100 -1.3688 0.1833
H -2.3365 0.3248 3.8950
H 0.4706 -1.2255 2.5668
C -1.3474 -0.1851 2.0953
C 1.9994 -0.5909 -2.7242
C -0.3580 -0.5094 -0.1537
C -0.1523 -0.1528 -1.5942
C 1.8825 1.3449 -1.1575

## C=C(C)/C=C\[C@@H](O)C(F)(F)F, C7H9F3O

Rotational constants (GHz): 1.983, 0.636, 0.581

20
C=C(C)/C=C\[C@@H](O)C(F)(F)F C7H9F3O
C 0.0003 1.1927 0.9303
C -0.0768 -1.4156 -0.7712
C -0.2088 2.5602 0.2913
H 2.0660 -1.0874 -0.6739
H -0.8890 -3.4042 -0.8457
C -0.0010 -2.8889 -0.4869
H -0.9208 0.6298 0.7662
F 0.8801 3.3232 0.3462
C 1.1692 0.4831 0.3314
O 0.2751 1.3694 2.3051
H -1.1590 0.1896 -1.6210
H 0.8733 -3.3267 -0.9714
C 1.1180 -0.6450 -0.3846
F -1.1911 3.2205 0.9288
H -0.4710 1.8203 2.7089
F -0.5701 2.4538 -0.9899
H 2.1304 0.9193 0.5701
H -1.9898 -1.4633 -1.6481
C -1.1367 -0.8600 -1.3691
H 0.1019 -3.0707 0.5833

## C=C(C)/C=C/[C@@H](O)CC#N, C8H11NO

Rotational constants (GHz): 1.790, 0.721, 0.590

21
C=C(C)/C=C/[C@@H](O)CC#N C8H11NO
H 0.4938 -1.5651 -3.0935
C 0.2177 0.4324 0.3333
H 2.0542 2.0393 0.8857
H -2.4681 0.5685 -2.6675
H 1.1930 -0.8998 -0.9466
C -1.8529 0.6322 -1.7735
H -0.1872 0.5663 3.0268
H 1.3936 -0.0272 3.5294
N -0.2280 -2.5616 2.5977
H -1.5863 1.6777 -1.6129
C -0.6273 -0.2197 -1.9130
C 1.2337 0.3630 1.4255
H -0.6281 1.0876 0.5124
C 0.1446 -1.4705 2.6781
H 2.0284 -0.3324 1.1381
C 0.6332 -0.0965 2.7531
C -0.3920 -0.9502 -3.0123
O 1.7761 1.6462 1.7159
C 0.3309 -0.2540 -0.8111
H -1.0789 -0.9491 -3.8466
H -2.4504 0.3130 -0.9190

## C=C(C)/C=C/[C@@H](O)Cc1ccccc1, C13H16O

Rotational constants (GHz): 0.814, 0.470, 0.347

30
C=C(C)/C=C/[C@@H](O)Cc1ccccc1 C13H16O
H -0.3268 1.8670 2.7087
H 1.1490 3.4790 -2.7384
C -0.4056 -2.5597 -0.9930
H 1.6092 -2.7775 -0.2908
C -0.9535 -2.7971 -2.1939
C -0.1489 3.4322 -1.0272
C 1.5010 1.4169 -0.0705
H -1.8988 -1.1281 3.0597
C 1.7687 2.0091 -1.3001
O -1.3209 -0.3658 3.1385
H 2.6208 1.6829 -1.8800
H -1.7638 -2.1854 -2.5662
H 0.9731 0.7107 2.4442
C 0.7240 -3.3914 -0.4632
H 0.3838 -1.6566 1.4855
C 0.9426 3.0178 -1.7830
H -1.2590 3.1667 0.7891
C -0.9614 0.0431 1.8198
H 0.9836 -4.1800 -1.1652
H 2.1455 0.6298 0.2993
C 0.0790 1.1476 1.9965
H -0.7931 4.2201 -1.3919
C 0.4087 1.8218 0.6951
H -1.7252 -0.8829 -0.5993
H -1.8322 0.4642 1.3045
C -0.9101 -1.4604 -0.1736
C -0.4353 -1.1103 1.0286
H 0.4579 -3.8500 0.4899
H -0.6011 -3.6009 -2.8247
C -0.4111 2.8370 0.2015

## C=C(C)/C=C\[C@@H](O)Cc1ccccc1, C13H16O

Rotational constants (GHz): 0.899, 0.516, 0.397

30
C=C(C)/C=C\[C@@H](O)Cc1ccccc1 C13H16O
H 3.2463 1.7202 0.0662
H -3.6043 1.1760 -1.6581
C 0.8431 0.1080 3.6854
C -3.0155 -0.8855 -1.5349
H -1.2964 2.0099 -1.9194
C -0.6474 -1.3001 -1.7111
C -0.7527 0.2320 1.7827
H -1.0458 0.0268 0.7631
H 1.7059 0.7714 3.7606
H 0.8910 1.4797 0.0460
C -1.9462 -1.7744 -1.5608
C -1.4782 0.9472 -1.8194
O 2.7958 1.6128 -0.7742
H -2.1229 -2.8363 -1.4615
H 1.9207 -1.6535 1.8546
C 1.4745 -0.7659 1.4148
H 1.0250 1.5357 -2.4633
C 1.5956 0.8736 -0.5293
C 1.0060 0.5957 -1.9114
H -4.0248 -1.2528 -1.4159
H 0.1817 -1.9955 -1.7228
C 0.4546 -0.1048 2.2493
C 1.9362 -0.3769 0.2191
H -1.4820 0.6975 2.4327
C -0.3966 0.0660 -1.8359
C -2.7785 0.4785 -1.6697
H 2.7030 -0.9798 -0.2584
H 1.6613 -0.1046 -2.4324
H 1.1282 -0.8383 4.1488
H 0.0223 0.5376 4.2554

## C=C(C)/C=C/[C@@H](O)OC(F)(F)F, C7H9F3O2

Rotational constants (GHz): 2.243, 0.373, 0.344

21
C=C(C)/C=C/[C@@H](O)OC(F)(F)F C7H9F3O2
C -1.5204 0.4869 2.4268
C -1.0546 0.4574 -0.0782
H -3.2540 1.9010 -0.2317
H -1.4818 -0.5987 2.5273
H -3.6443 1.9533 1.5759
F 3.2764 -2.2337 -0.6776
O 0.4690 -0.1215 -2.2654
F 4.3907 -0.4332 -1.0655
F 3.0937 -1.2624 -2.5806
O 2.2571 -0.2568 -0.7736
H -1.3574 0.7635 -1.0714
C 0.9062 -0.6974 -1.0897
C -1.9030 0.8831 1.0325
H -2.2366 0.8732 3.1476
H -0.5323 0.8719 2.6821
H 0.9465 -0.5189 -2.9971
C 3.2310 -1.0284 -1.2593
H 0.9413 -1.7873 -1.1664
H 0.4097 -0.6004 1.0264
C 0.0579 -0.2704 0.0585
C -2.9950 1.6188 0.7795